## Conformers, calculated (isolated molecules, atoms numbered as in the SMILES, hydrogens last, from a machine-learned potential, ±0.1 kcal/mol)

### CN(C)CC[C@@H](Br)[N+](=O)[O-]

| conformer | shape | energy above the lowest (kcal/mol) |
| --- | --- | --- |
| 1 | C1-N2-C4-C5 -72°; N2-C4-C5-C6 -52°; C4-C5-C6-Br7 -179°; C5-C6-N8-O9 -40° | 0.00 |
| 2 | C1-N2-C4-C5 -165°; N2-C4-C5-C6 53°; C4-C5-C6-Br7 67°; C5-C6-N8-O9 -49° | 0.24 |
| 3 | C1-N2-C4-C5 77°; N2-C4-C5-C6 58°; C4-C5-C6-Br7 164°; C5-C6-N8-O9 140° | 0.37 |
| 4 | C1-N2-C4-C5 -78°; N2-C4-C5-C6 -58°; C4-C5-C6-Br7 -56°; C5-C6-N8-O9 -130° | 1.36 |
| 5 | C1-N2-C4-C5 169°; N2-C4-C5-C6 -171°; C4-C5-C6-Br7 179°; C5-C6-N8-O9 127° | 1.78 |

### C#CC[C@@H]1C=C1N

| conformer | shape | energy above the lowest (kcal/mol) |
| --- | --- | --- |
| 1 | C2-C3-C4-C5 142°; C5-C6-N7-H13 -25° | 0.00 |
| 2 | C2-C3-C4-C5 150°; C5-C6-N7-H13 25° | 0.29 |
| 3 | C2-C3-C4-C5 -91°; C5-C6-N7-H13 -162° | 1.05 |

### CP(C)CC(=O)OC(=O)CC#N

| conformer | shape | energy above the lowest (kcal/mol) |
| --- | --- | --- |
| 1 | C1-P2-C4-C5 55°; P2-C4-C5-O6 -83°; C4-C5-O7-C8 172°; C5-O7-C8-O9 135°; O7-C8-C10-C11 -28° | 0.00 |
| 2 | C1-P2-C4-C5 -54°; P2-C4-C5-O6 85°; C4-C5-O7-C8 149°; C5-O7-C8-O9 -29°; O7-C8-C10-C11 170° | 0.80 |
| 3 | C1-P2-C4-C5 56°; P2-C4-C5-O6 -85°; C4-C5-O7-C8 -150°; C5-O7-C8-O9 25°; O7-C8-C10-C11 25° | 0.90 |
| 4 | C1-P2-C4-C5 -72°; P2-C4-C5-O6 121°; C4-C5-O7-C8 -36°; C5-O7-C8-O9 -23°; O7-C8-C10-C11 173° | 1.23 |
| 5 | C1-P2-C4-C5 -72°; P2-C4-C5-O6 4°; C4-C5-O7-C8 -162°; C5-O7-C8-O9 -140°; O7-C8-C10-C11 28° | 1.61 |

### CP(C)[C@@H]1C[C@@H](C=O)C[C@@H]2CC[C@H]21

| conformer | shape | energy above the lowest (kcal/mol) |
| --- | --- | --- |
| 1 | C1-P2-C4-C5 -170°; C5-C6-C7-O8 -5°; P2 on C4 equatorial; C7 on C6 axial; C11 on C10 equatorial; C12 on C13 equatorial | 0.00 |
| 2 | C1-P2-C4-C5 82°; C5-C6-C7-O8 135°; P2 on C4 equatorial; C7 on C6 axial; C11 on C10 equatorial; C12 on C13 equatorial | 1.24 |
| 3 | C1-P2-C4-C5 49°; C5-C6-C7-O8 -6°; P2 on C4 equatorial; C7 on C6 axial; C11 on C10 equatorial; C12 on C13 equatorial | 1.60 |
| 4 | C1-P2-C4-C5 -178°; C5-C6-C7-O8 119° | 3.75 |

### CP(C)[C@@H]1C[C@@H](C=O)C[C@H]2CC[C@@H]21

| conformer | shape | energy above the lowest (kcal/mol) |
| --- | --- | --- |
| 1 | C1-P2-C4-C5 -59°; C5-C6-C7-O8 1°; P2 on C4 axial; C7 on C6 equatorial; C11 on C10 equatorial; C12 on C13 equatorial | 0.00 |
| 2 | C1-P2-C4-C5 -61°; C5-C6-C7-O8 -14° | 2.07 |
| 3 | C1-P2-C4-C5 -163°; C5-C6-C7-O8 130° | 2.19 |
| 4 | C1-P2-C4-C5 -72°; C5-C6-C7-O8 126°; P2 on C4 axial; C7 on C6 equatorial; C11 on C10 equatorial; C12 on C13 equatorial | 3.13 |
| 5 | C1-P2-C4-C5 92°; C5-C6-C7-O8 124°; P2 on C4 axial; C7 on C6 equatorial; C11 on C10 equatorial; C12 on C13 equatorial | 4.30 |

### O=C(Cc1ccc([N+](=O)[O-])cc1)C[C@@H](O)C(=O)O

| conformer | shape | energy above the lowest (kcal/mol) |
| --- | --- | --- |
| 1 | O1-C2-C3-C4 2°; C2-C3-C4-C5 101°; C6-C7-N8-O9 180°; O1-C2-C13-C14 41°; C2-C13-C14-O15 -67°; hydrogen bond O15-H···O1 1.97 Å; hydrogen bond O18-H···O15 2.00 Å | 0.00 |
| 2 | O1-C2-C3-C4 -109°; C2-C3-C4-C5 -118°; C6-C7-N8-O9 2°; O1-C2-C13-C14 21°; C2-C13-C14-O15 -63°; hydrogen bond O15-H···O1 1.98 Å; hydrogen bond O18-H···O15 2.00 Å | 0.02 |
| 3 | O1-C2-C3-C4 117°; C2-C3-C4-C5 -68°; C6-C7-N8-O9 -180°; O1-C2-C13-C14 20°; C2-C13-C14-O15 160°; hydrogen bond O15-H···O17 1.97 Å; hydrogen bond O18-H···O1 1.75 Å | 0.73 |
| 4 | O1-C2-C3-C4 0°; C2-C3-C4-C5 -83°; C6-C7-N8-O9 -180°; O1-C2-C13-C14 -8°; C2-C13-C14-O15 62°; hydrogen bond O15-H···O1 2.08 Å; hydrogen bond O18-H···O15 1.90 Å | 0.88 |
| 5 | O1-C2-C3-C4 9°; C2-C3-C4-C5 87°; C6-C7-N8-O9 1°; O1-C2-C13-C14 22°; C2-C13-C14-O15 159°; hydrogen bond O15-H···O17 1.97 Å; hydrogen bond O18-H···O1 1.75 Å | 0.95 |